**Bond dissociation enthalpy by substituent (computed, isolated molecules, 298.15 K, machine-learned potential, ±0.02 eV)**

substituent: molecule, product, bond dissociation enthalpy (eV)
H: CC(=O)OC(C)C#N, [CH2]C(=O)OC(C)C#N + [H], 4.277
difluoromethyl: CC(=O)OC(C#N)CC(F)F, [CH2]C(=O)OC(C#N)CC(F)F + [H], 4.280
silyl: CC(=O)OC(C#N)C[SiH3], [CH2]C(=O)OC(C#N)C[SiH3] + [H], 4.281
chloromethyl: CC(=O)OC(C#N)CCCl, [CH2]C(=O)OC(C#N)CCCl + [H], 4.281
tert-butyl: CC(=O)OC(C#N)CC(C)(C)C, [CH2]C(=O)OC(C#N)CC(C)(C)C + [H], 4.282
vinyl: C=CCC(C#N)OC(C)=O, [CH2]C(=O)OC(C#N)CC=C + [H], 4.285
dimethylamino: CC(=O)OC(C#N)CN(C)C, [CH2]C(=O)OC(C#N)CN(C)C + [H], 4.287